**Deprotonation enthalpies of OC(CS)C(O)C1CC1 (calculated, gas phase, 298.15 K, ±2 kJ/mol)**

{"ion_formed": "OC(C[S-])C(O)C1CC1", "atom": "S", "deprotonation_enthalpy_kj_per_mol": 1421}
{"ion_formed": "[O-]C(C(O)CS)C1CC1", "atom": "O", "deprotonation_enthalpy_kj_per_mol": 1482}